Bond dissociation enthalpy by substituent, calculated (isolated molecules, 298.15 K, machine-learned potential, ±1.8 kJ/mol)

| substituent | molecule | product | bond dissociation enthalpy (kJ/mol) |
| --- | --- | --- | --- |
| vinyl | C=CCCCC | [CH2]C=C + [CH2]CC | 312 |
| dimethylamino | CCCCN(C)C | [CH2]CC + [CH2]N(C)C | 337 |
| hydroxy | CCCCO (1-butanol) | [CH2]CC + [CH2]O | 360 |
| methylsulfinyl | CCCCS(C)=O | [CH2]CC + [CH2]S(C)=O | 375 |
| fluoromethyl | CCCCCF | [CH2]CC + [CH2]CF | 377 |